Computed electron affinities of radicals (gas phase, 298.15 K, ±2 kJ/mol)

radical: anion; electron affinity (kJ/mol)
- COP(=O)(CC(C)[O])OC: COP(=O)(CC(C)[O-])OC; 239
- COP(=O)(CC([O])CC(C)(C)C)OC: COP(=O)(CC([O-])CC(C)(C)C)OC; 233
- COP(=O)(CC([O])CCl)OC: COP(=O)(CC([O-])CCl)OC; 280
- COP(=O)(CC([O])CSC)OC: COP(=O)(CC([O-])CSC)OC; 251